Calculated positions (Å), a relaxed molecule. Atoms in the order of the SMILES, hydrogens last

# O=C(O)C(O)(O)COC(F)(F)F

17
O=C(O)C(O)(O)COC(F)(F)F
O 2.217 1.486 0.200
C 1.138 1.156 0.621
O 0.882 0.830 1.883
C -0.114 1.108 -0.270
O -1.020 2.093 0.156
O 0.279 1.326 -1.578
C -0.849 -0.209 -0.138
O 0.130 -1.234 -0.324
C -0.336 -2.486 -0.244
F 0.670 -3.317 -0.435
F -0.883 -2.751 0.947
F -1.275 -2.739 -1.160
H 1.709 0.903 2.375
H -0.865 2.859 -0.405
H 1.227 1.517 -1.560
H -1.608 -0.254 -0.916
H -1.298 -0.286 0.849

Double bond: O1=C2

Angles: O1–C2–O3 125°, O1–C2–C4 122°, O3–C2–C4 113°, C2–C4–O5 109°, C2–C4–O6 108°, C2–C4–C7 112°, O5–C4–O6 111°, O5–C4–C7 106°, O6–C4–C7 111°, C4–C7–O8 106°, C7–O8–C9 115°, O8–C9–F10 108°, O8–C9–F11 112°, O8–C9–F12 112°, F10–C9–F11 108°, F10–C9–F12 109°, F11–C9–F12 107°